# Calculated enthalpies of isomers (gas phase, 298.15 K)

## C6H11NO3Si (±0.009 eV)

{"isomer": "CC(=O)N[C@H]1C(=O)OC[C@@H]1[SiH3]", "relative_enthalpy_ev": 0.000}
{"isomer": "CC(=O)N[C@H]1C(=O)OC[C@H]1[SiH3]", "relative_enthalpy_ev": 0.056}

## C16H23N5O (±0.014 eV)

{"isomer": "C#CN1CC[C@H](NO)[C@H]2CC[C@H](NCc3ncccn3)C[C@@H]21", "relative_enthalpy_ev": 0.000}
{"isomer": "C#CN1CC[C@H](NO)[C@H]2CC[C@@H](NCc3ncccn3)C[C@H]21", "relative_enthalpy_ev": 0.093}
{"isomer": "C#CN1CC[C@H](NO)[C@H]2CC[C@H](NCc3ncccn3)C[C@H]21", "relative_enthalpy_ev": 0.192}
{"isomer": "C#CN1CC[C@H](NO)[C@@H]2CC[C@H](NCc3ncccn3)C[C@H]21", "relative_enthalpy_ev": 0.414}

## C14H15NO2 (±0.012 eV)

{"isomer": "C=CC[C@H]1C(=O)NC(=O)[C@@H]1c1ccc(C)cc1", "relative_enthalpy_ev": 0.000}
{"isomer": "C=CC[C@H]1C(=O)NC(=O)[C@H]1c1ccc(C)cc1", "relative_enthalpy_ev": 0.068}

## C7H11NO2 (±0.009 eV)

{"isomer": "C=C(/C=C/C(=O)OC)CN", "relative_enthalpy_ev": 0.000}
{"isomer": "C=C(/C=C\\C(=O)OC)CN", "relative_enthalpy_ev": 0.236}

## C6H7NO4 (±0.02 eV)

{"isomer": "N#CC[C@H](CC(=O)O)C(=O)O", "relative_enthalpy_ev": 0.000}
{"isomer": "N#CC(CC(=O)O)CC(=O)O", "relative_enthalpy_ev": 0.077}
{"isomer": "N#C[C@H](CCC(=O)O)C(=O)O", "relative_enthalpy_ev": 0.150}
{"isomer": "COC(=O)C[C@H](C#N)C(=O)O", "relative_enthalpy_ev": 0.630}
{"isomer": "COC(=O)[C@H](CC#N)C(=O)O", "relative_enthalpy_ev": 0.631}
{"isomer": "CC(=O)OOC(=O)CCC#N", "relative_enthalpy_ev": 3.096}
{"isomer": "O=CCC(=O)O/N=C/[C@H]1CO1", "relative_enthalpy_ev": 4.257}
{"isomer": "CC#CC[C@H](C(=O)O)[N+](=O)[O-]", "relative_enthalpy_ev": 4.821}

## C17H24FN3O2S (±0.04 eV)

{"isomer": "CN(C)c1cc(O)c(N[C@H]2C[C@H]3C[C@@H]4CNCS[C@@]43CO2)cc1F", "relative_enthalpy_ev": 0.000}
{"isomer": "C#C[C@]1(S(N)(=O)=O)CC[C@H](CCc2ccc(CC)nc2)CN[C@H]1F", "relative_enthalpy_ev": 0.087}
{"isomer": "CC(=O)[C@]1(/C=N\\O)CC[C@]1(F)CSc1ccc(NN)cc1C(C)C", "relative_enthalpy_ev": 1.283}

## C11H10ClNO2 (±0.011 eV)

{"isomer": "NC(=O)/C=C\\[C@H](C=O)c1ccc(Cl)cc1", "relative_enthalpy_ev": 0.000}
{"isomer": "NC(=O)/C=C/[C@H](C=O)c1ccc(Cl)cc1", "relative_enthalpy_ev": 0.047}

## C18H28N2O2Si (±0.014 eV)

{"isomer": "C[Si](C)(C)[C@H]1NCC[C@H]2N[C@H](OC(=O)c3ccccc3)CC[C@@H]21", "relative_enthalpy_ev": 0.000}
{"isomer": "C[Si](C)(C)[C@H]1NCC[C@H]2N[C@@H](OC(=O)c3ccccc3)CC[C@H]21", "relative_enthalpy_ev": 0.059}
{"isomer": "C[Si](C)(C)[C@H]1NCC[C@H]2N[C@H](OC(=O)c3ccccc3)CC[C@H]21", "relative_enthalpy_ev": 0.274}
{"isomer": "C[Si](C)(C)[C@H]1NCC[C@@H]2N[C@H](OC(=O)c3ccccc3)CC[C@@H]12", "relative_enthalpy_ev": 0.293}